(AgBr)5 clusters (from a machine-learned potential, ±0.5 kcal/mol), calculated

isomer,shape,neighbours per atom,relative energy (kcal/mol)
A,compact,2.0,0
B,compact,2.8,3
C,compact,2.6,4
D,compact,2.2,5
E,flat,2.0,5

Isomer A (Å):
Br -1.268 -4.468 -3.392
Ag 0.624 0.332 -0.812
Ag -2.142 0.303 -1.935
Ag 2.421 -2.040 -0.941
Br -1.497 0.475 0.435
Ag -1.896 -2.125 -3.781
Br 2.026 -4.155 0.243
Ag 0.356 -4.198 -1.569
Br 2.724 0.120 -2.085
Br -2.688 0.144 -4.325

Neighbours:
Ag: 5 with 2 Br
Br: 5 with 2 Ag

Isomer B (Å):
atom,x,y,z
Ag,0.211,-0.634,0.252
Ag,-0.280,1.931,-1.539
Ag,-2.107,-0.507,2.131
Ag,-0.327,1.836,1.626
Br,-2.433,2.104,-2.696
Br,1.709,1.568,-0.118
Ag,-2.709,0.787,-0.490
Br,0.364,-0.460,3.025
Br,-2.060,-1.805,-0.238
Br,-2.908,2.057,1.877

Neighbours:
Ag: 4 with 3 Br, 1 with 2 Br
Br: 4 with 3 Ag, 1 with 2 Ag

Isomer C (Å):
atom,x,y,z
Br,-1.635,-3.094,2.002
Br,2.099,-1.554,0.601
Ag,-2.230,-1.035,0.321
Ag,0.092,-0.989,2.116
Br,-1.732,1.015,1.957
Br,1.188,1.601,-1.994
Ag,-0.055,1.329,0.140
Ag,-0.145,-0.492,-2.071
Br,-1.878,-2.280,-2.014
Ag,0.014,-2.865,-0.159

Neighbours:
Ag: 3 with 3 Br, 2 with 2 Br
Br: 3 with 3 Ag, 2 with 2 Ag


(AgI)8 clusters (machine-learned potential, ±0.5 kcal/mol)

isomer	shape	neighbours per atom	relative energy (kcal/mol)
A	compact	3.0	0
B	compact	3.0	1
C	compact	3.0	3

Isomer A (Å):
16
Ag8I8
Ag      1.714     -1.139      0.393
I       3.241      0.009     -1.471
Ag     -1.442      3.025      0.923
I      -0.816     -2.029     -1.278
Ag     -1.720      2.156      3.724
I       0.900     -1.616      2.916
Ag     -1.108     -0.709      1.125
I      -0.001      2.193      5.768
I       3.032      2.858      2.473
Ag      1.224      0.992      3.594
I      -1.673      5.123      2.710
Ag      0.623      3.845      3.187
I      -3.156      0.944      1.789
Ag      2.081      1.975      0.089
I      -0.036      3.138     -1.396
Ag      0.144      0.450     -1.529

Neighbours:
Ag: 8 with 3 I
I: 8 with 3 Ag

Isomer B (Å):
I -2.648 -2.264 1.641
Ag -0.850 -0.072 1.787
I 4.145 -0.819 -2.636
Ag 3.982 1.024 -0.773
Ag -0.602 -2.124 -0.321
I 0.631 2.146 -2.266
I -0.456 -2.482 -2.996
Ag -1.486 2.108 -0.412
Ag -3.137 -0.439 -0.186
Ag 1.565 -0.643 -1.754
I 3.700 2.839 1.102
I -1.075 2.587 2.215
Ag -1.245 0.058 -2.519
I 1.621 -1.268 1.176
I -3.710 1.363 -2.011
Ag 1.287 1.656 0.614

Neighbours:
Ag: 4 with 3 I, 2 with 2 I, 2 with 4 I
I: 4 with 3 Ag, 2 with 2 Ag, 2 with 4 Ag

Isomer C (Å):
atom,x,y,z
I,-1.920,-2.710,0.901
I,-3.313,0.681,3.866
I,1.818,-3.048,-0.999
I,1.411,0.271,2.716
I,-1.865,3.271,-0.155
Ag,-1.212,-0.391,2.359
Ag,-4.031,-1.167,1.875
Ag,0.231,1.871,0.876
Ag,-3.434,1.553,1.210
Ag,1.732,-0.550,0.007
Ag,-0.252,-1.706,-1.930
I,-5.503,0.138,-0.131
I,-2.059,-0.420,-3.444
Ag,-2.969,-0.780,-0.865
Ag,-0.656,1.295,-1.857
I,2.018,1.790,-1.494

Neighbours:
Ag: 8 with 3 I
I: 6 with 3 Ag, 1 with 4 Ag, 1 with 2 Ag


(CdTe)4 clusters (±0.05 eV)

| isomer | shape | neighbours per atom | relative energy (eV) |
| --- | --- | --- | --- |
| A | flattened | 2.0 | 0.0 |
| B | round | 3.0 | 0.1 |
| C | round | 2.2 | 0.9 |
| D | flattened | 2.0 | 1.2 |
| E | flattened | 2.2 | 1.3 |

Isomer A (Å):
Cd (-0.29, -2.19, -1.71); Te (-1.08, -3.71, 0.27); Cd (-0.85, -1.52, 1.68); Cd (2.15, 0.34, -1.80); Te (0.53, -0.61, -3.63); Te (-0.58, 0.70, 3.04); Cd (1.58, 1.01, 1.59); Te (3.71, 1.26, 0.09)

Neighbours:
Cd: 4 with 2 Te
Te: 4 with 2 Cd

Isomer B (Å):
8
Cd4Te4
Cd      0.194      0.415      0.119
Te     -0.416      0.048      2.848
Te     -0.037      3.170     -0.438
Cd      0.315      2.722      2.324
Te      2.894     -0.307     -0.256
Cd      2.366      0.280      2.451
Cd      2.633      2.473      0.146
Te      3.066      2.978      2.887

Neighbours:
Cd: 4 with 3 Te
Te: 4 with 3 Cd

Isomer C (Å):
atom,x,y,z
Te,-2.953,0.962,-1.172
Te,0.075,-0.070,-5.267
Te,2.218,1.465,-1.206
Cd,-1.590,-1.422,-0.990
Cd,-1.807,0.621,-3.650
Cd,-0.321,1.687,-0.830
Te,0.387,-3.011,-1.438
Cd,1.166,-0.643,-2.740

Neighbours:
Cd: 3 with 2 Te, 1 with 3 Te
Te: 3 with 2 Cd, 1 with 3 Cd